Computed effects of one substituent (isolated molecules, 298.15 K, machine-learned potential, ±0.6 kcal/mol):

Bond dissociation enthalpy

substituent: molecule; product; bond dissociation enthalpy (kcal/mol)
methylsulfonyl: CS(=O)(=O)CC(N)CCc1ccccc1; CS(=O)(=O)C[CH]CCc1ccccc1 + [NH2]; 83.4
bromo: NC(CBr)CCc1ccccc1; [NH2] + BrC[CH]CCc1ccccc1; 83.8
methylthio: CSCC(N)CCc1ccccc1; CSC[CH]CCc1ccccc1 + [NH2]; 83.9
isopropyl: CC(C)CC(N)CCc1ccccc1; CC(C)C[CH]CCc1ccccc1 + [NH2]; 84.5
acetamido: CC(=O)NCC(N)CCc1ccccc1; CC(=O)NC[CH]CCc1ccccc1 + [NH2]; 85.1
cyclopropyl: NC(CCc1ccccc1)CC1CC1; [NH2] + [CH](CCc1ccccc1)CC1CC1; 85.8
methyl: CCC(N)CCc1ccccc1; CC[CH]CCc1ccccc1 + [NH2]; 86.4
formyl: NC(CC=O)CCc1ccccc1; [NH2] + O=CC[CH]CCc1ccccc1; 87.3
carbamoyl: NC(=O)CC(N)CCc1ccccc1; NC(=O)C[CH]CCc1ccccc1 + [NH2]; 87.4
vinyl: C=CCC(N)CCc1ccccc1; C=CC[CH]CCc1ccccc1 + [NH2]; 87.5
carboxy: NC(CCc1ccccc1)CC(=O)O; [NH2] + O=C(O)C[CH]CCc1ccccc1; 88.1
hydroxy: NC(CO)CCc1ccccc1; [NH2] + OC[CH]CCc1ccccc1; 88.8

Proton affinity

substituent: molecule; product; proton affinity (kcal/mol)
bromo: O=C(CCc1ccccc1)c1cccc(Br)c1; [OH+]=C(CCc1ccccc1)c1cccc(Br)c1; 206.2
mercapto: O=C(CCc1ccccc1)c1cccc(S)c1; [OH+]=C(CCc1ccccc1)c1cccc(S)c1; 207.6
formyl: O=Cc1cccc(C(=O)CCc2ccccc2)c1; O=Cc1cccc(C(=[OH+])CCc2ccccc2)c1; 208.9
chloro: O=C(CCc1ccccc1)c1cccc(Cl)c1; [OH+]=C(CCc1ccccc1)c1cccc(Cl)c1; 209.5
fluoro: O=C(CCc1ccccc1)c1cccc(F)c1; [OH+]=C(CCc1ccccc1)c1cccc(F)c1; 209.7
ethynyl: C#Cc1cccc(C(=O)CCc2ccccc2)c1; C#Cc1cccc(C(=[OH+])CCc2ccccc2)c1; 211.1
methylthio: CSc1cccc(C(=O)CCc2ccccc2)c1; CSc1cccc(C(=[OH+])CCc2ccccc2)c1; 211.4
vinyl: C=Cc1cccc(C(=O)CCc2ccccc2)c1; C=Cc1cccc(C(=[OH+])CCc2ccccc2)c1; 212.8
hydroxymethyl: O=C(CCc1ccccc1)c1cccc(CO)c1; OCc1cccc(C(=[OH+])CCc2ccccc2)c1; 214.0
methyl: Cc1cccc(C(=O)CCc2ccccc2)c1; Cc1cccc(C(=[OH+])CCc2ccccc2)c1; 214.4
aminomethyl: NCc1cccc(C(=O)CCc2ccccc2)c1; NCc1cccc(C(=[OH+])CCc2ccccc2)c1; 215.1
amino: Nc1cccc(C(=O)CCc2ccccc2)c1; Nc1cccc(C(=[OH+])CCc2ccccc2)c1; 216.3

fluoro: CC(=O)NCC(=O)N(C)CF; CC(=O)NCC(=[OH+])N(C)CF; 219.3
hydroxy: CC(=O)NCC(=O)N(C)CO; CC(=O)NCC(=[OH+])N(C)CO; 222.3
carboxy: CC(=O)NCC(=O)N(C)CC(=O)O; CC(=O)NCC(=[OH+])N(C)CC(=O)O; 223.7
ethynyl: C#CCN(C)C(=O)CNC(C)=O; C#CCN(C)C(=[OH+])CNC(C)=O; 224.7
methoxy: COCN(C)C(=O)CNC(C)=O; COCN(C)C(=[OH+])CNC(C)=O; 224.8
methoxycarbonyl: COC(=O)CN(C)C(=O)CNC(C)=O; COC(=O)CN(C)C(=[OH+])CNC(C)=O; 225.4
dihydroxyboryl: CC(=O)NCC(=O)N(C)CB(O)O; CC(=O)NCC(=[OH+])N(C)CB(O)O; 226.1
methyl: CCN(C)C(=O)CNC(C)=O; CCN(C)C(=[OH+])CNC(C)=O; 226.8
vinyl: C=CCN(C)C(=O)CNC(C)=O; C=CCN(C)C(=[OH+])CNC(C)=O; 227.2
ethyl: CCCN(C)C(=O)CNC(C)=O; CCCN(C)C(=[OH+])CNC(C)=O; 227.6
carbamoyl: CC(=O)NCC(=O)N(C)CC(N)=O; CC(=O)NCC(=[OH+])N(C)CC(N)=O; 227.7
isopropyl: CC(=O)NCC(=O)N(C)CC(C)C; CC(=O)NCC(=[OH+])N(C)CC(C)C; 228.1